Bond dissociation enthalpies of N#CC(O)C(=O)OC[N+](=O)[O-], computed (isolated molecules, 298.15 K, ±0.5 kcal/mol)

bond  radicals formed                                       bond dissociation enthalpy (kcal/mol)
O-H   N#CC([O])C(=O)OC[N+](=O)[O-] + [H] (hydrogen atom)    112.0
C-H   N#CC(O)C(=O)O[CH][N+](=O)[O-] + [H] (hydrogen atom)   101.5
C-O   N#CC(O)[C]=O + [O]C[N+](=O)[O-]                       99.5
C-C   [C]#N + O=C([CH]O)OC[N+](=O)[O-]                      96.1
C-O   N#CC(O)C([O])=O + [CH2][N+](=O)[O-]                   90.6
C-O   N#C[CH]C(=O)OC[N+](=O)[O-] + [OH] (hydroxyl radical)  81.6
C-C   N#C[CH]O + O=[C]OC[N+](=O)[O-]                        78.9
C-H   N#C[C](O)C(=O)OC[N+](=O)[O-] + [H] (hydrogen atom)    78.5
C-N   [CH2]OC(=O)C(O)C#N + O=[N+][O-]                       57.4